Bonds broken and formed (computed, isolated molecules, 298.15 K, bond dissociation enthalpies in kJ/mol, machine-learned potential, ±2 kJ/mol)

O=CCCCC=O + chloromethane (CCl) -> CC(CC=O)CC=O + hydrogen chloride (Cl); broken C-H in O=CCCCC=O 418.0, C-Cl in chloromethane (CCl) 349.7; formed C-C in CC(CC=O)CC=O 369.8, H-Cl in hydrogen chloride (Cl) 431.1; ΔH 767.7 - 800.9 = -33.2 kJ/mol